One bond to hydrogen stretched or pressed: calculated positions (Å) and forces (eV/Å, ±0.009); atoms in the order of the SMILES, hydrogens last

molecule,bond,relaxed length (Å),length (Å),"force on H, away from its neighbour (eV/Å)",energy above the relaxed shape (eV)
O=[N+]([O-])/C=C/Oc1ccccc1,C4–H13,1.075,1.291,-4.429,0.583
CN(C)/N=C/C=C/c1ccc(C#N)cc1,C3–H20,1.085,1.194,-2.726,0.164

O=[N+]([O-])/C=C/Oc1ccccc1:

atom,x (Å),y (Å),z (Å),Fx (eV/Å),Fy (eV/Å),Fz (eV/Å)
O1,-1.172,3.759,-1.796,0.068,0.004,0.012
N2,-1.666,2.694,-1.445,-0.252,-0.193,0.029
O3,-2.853,2.407,-1.552,0.020,0.060,-0.021
C4,-0.826,1.681,-0.860,-1.956,-3.387,1.039
C5,0.478,1.939,-0.713,-0.078,-0.184,0.058
O6,1.393,1.109,-0.190,0.020,-0.044,0.020
C7,0.936,-0.138,0.240,0.029,0.016,0.013
C8,0.947,-1.199,-0.650,0.014,0.015,-0.013
C9,0.530,-2.448,-0.205,-0.009,-0.001,0.018
C10,0.112,-2.619,1.111,-0.017,-0.055,-0.026
C11,0.113,-1.540,1.988,-0.011,0.006,0.034
C12,0.527,-0.285,1.554,0.030,0.039,0.016
H13,-1.453,0.602,-0.531,2.153,3.702,-1.129
H14,0.898,2.882,-1.024,-0.015,0.030,-0.016
H15,1.277,-1.041,-1.667,-0.002,0.002,-0.001
H16,0.532,-3.286,-0.887,0.003,-0.009,-0.003
H17,-0.211,-3.592,1.452,0.007,0.014,0.001
H18,-0.207,-1.673,3.012,0.003,0.002,-0.009
H19,0.540,0.568,2.218,-0.007,-0.020,-0.023

CN(C)/N=C/C=C/c1ccc(C#N)cc1:

atom,x (Å),y (Å),z (Å),Fx (eV/Å),Fy (eV/Å),Fz (eV/Å)
C1,3.893,0.701,-2.135,-0.011,0.027,-0.011
N2,3.837,-0.350,-1.143,0.000,-0.090,0.095
C3,5.021,-0.480,-0.317,-0.359,-1.890,1.514
N4,2.707,-0.505,-0.413,-0.044,0.005,-0.007
C5,1.599,0.029,-0.810,0.016,0.014,-0.007
C6,0.402,-0.217,-0.043,0.001,-0.003,-0.009
C7,-0.796,0.295,-0.383,0.004,-0.004,0.018
C8,-2.054,0.103,0.332,0.017,-0.009,-0.006
C9,-2.151,-0.622,1.529,0.053,-0.011,-0.008
C10,-3.366,-0.785,2.166,-0.033,-0.006,0.019
C11,-4.524,-0.222,1.619,-0.009,0.019,-0.024
C12,-5.786,-0.394,2.276,0.079,0.006,-0.043
N13,-6.806,-0.536,2.805,-0.069,-0.005,0.040
C14,-4.447,0.507,0.432,-0.035,-0.011,0.022
C15,-3.222,0.664,-0.197,-0.004,0.005,-0.008
H16,4.898,0.727,-2.546,0.007,0.003,-0.005
H17,3.654,1.682,-1.703,0.008,-0.016,-0.007
H18,3.197,0.500,-2.949,0.019,-0.007,0.023
H19,5.883,-0.667,-0.953,0.012,-0.074,0.022
H20,4.862,-1.404,0.422,0.368,2.111,-1.685
H21,5.205,0.421,0.278,-0.017,-0.074,0.067
H22,1.516,0.647,-1.700,-0.001,-0.001,0.004
H23,0.527,-0.844,0.831,-0.002,-0.002,0.007
H24,-0.856,0.908,-1.276,-0.004,0.005,-0.009
H25,-1.267,-1.064,1.967,-0.020,0.011,-0.009
H26,-3.432,-1.346,3.086,0.007,0.000,-0.002
H27,-5.342,0.942,0.011,0.014,-0.004,0.009
H28,-3.166,1.229,-1.118,0.003,-0.001,-0.001